## Bond dissociation enthalpies (computed, gas phase, 298.15 K, some bonds left out, from a machine-learned potential, ±0.5 kcal/mol)

### COCC(Br)c1ccc(N)cc1

bond: radicals formed; bond dissociation enthalpy (kcal/mol)
C-O: methyl radical, [CH3] + Nc1ccc(C(Br)C[O])cc1; 83.6
C-O: methoxy radical, C[O] + [CH2]C(Br)c1ccc(N)cc1; 82.8
C-C: [CH2]OC + Nc1ccc([CH]Br)cc1; 73.8
C-Br: COC[CH]c1ccc(N)cc1 + bromine atom, [Br]; 59.4
C-C: COC[CH]Br + Nc1cc[c]cc1; 103.5
C-N: COCC(Br)c1cc[c]cc1 + amino radical, [NH2]; 104.6
C-H: [CH2]OCC(Br)c1ccc(N)cc1 + hydrogen atom, [H]; 96.3
C-H: COC[C](Br)c1ccc(N)cc1 + hydrogen atom, [H]; 87.1
C-H: COCC(Br)c1[c]cc(N)cc1 + hydrogen atom, [H]; 112.8
C-H: COCC(Br)c1c[c]c(N)cc1 + hydrogen atom, [H]; 113.4
N-H: COCC(Br)c1ccc([NH])cc1 + hydrogen atom, [H]; 90.8

### FC1CCC(Cl)CC1C1CC1

C-F: fluorine atom, [F] + ClC1CC[CH]C(C2CC2)C1; 115.7
C-Cl: FC1CC[CH]CC1C1CC1 + chlorine atom, [Cl]; 86.5
C-C: FC1[CH]CC(Cl)CC1 + [CH]1CC1; 99.9
C-H: F[C]1CCC(Cl)CC1C1CC1 + hydrogen atom, [H]; 100.0
C-H: FC1[CH]CC(Cl)CC1C1CC1 + hydrogen atom, [H]; 100.9
C-H: FC1C[CH]C(Cl)CC1C1CC1 + hydrogen atom, [H]; 98.6
C-H: FC1CC[C](Cl)CC1C1CC1 + hydrogen atom, [H]; 97.5
C-H: FC1CCC(Cl)[CH]C1C1CC1 + hydrogen atom, [H]; 99.0
C-H: FC1CCC(Cl)C[C]1C1CC1 + hydrogen atom, [H]; 97.0
C-H: FC1CCC(Cl)CC1[C]1CC1 + hydrogen atom, [H]; 107.3
C-H: FC1CCC(Cl)CC1C1[CH]C1 + hydrogen atom, [H]; 109.1